## Computed isomers (gas phase, 298.15 K)

### C17H21NO2 (±1.3 kJ/mol)

isomer: ΔH relative to the lowest isomer listed (kJ/mol)
O=C([C@@H]1Cc2ccccc21)[C@H]1OCN[C@H]2CCCC[C@H]21: 20.0
O=C([C@H]1Cc2ccccc21)[C@H]1OCN[C@@H]2CCCC[C@@H]21: 19.8
O=C([C@H]1Cc2ccccc21)[C@H]1OCN[C@H]2CCCC[C@@H]21: 9.7
O=C([C@@H]1Cc2ccccc21)[C@H]1OCN[C@H]2CCCC[C@@H]21: 0.0

### C8H8O3S (±2 kJ/mol)

CS(=O)(=O)C#CCc1ccco1: 326.6
C[S@](=O)CC(=C=O)c1ccco1: 250.5
O=S1(=O)CCC=C1c1ccco1: 163.6
CC(=O)O[C@H]1O[C@@H]1c1cccs1: 130.2
O=C(O)C[C@H]1O[C@H]1c1cccs1: 102.7
O=C1OC[C@H](c2ccco2)[C@H]1S: 77.6
COC(=O)C(=O)Cc1cccs1: 73.1
CC(=O)OC(=O)Cc1cccs1: 0.0

### C7H10O2 (±0.8 kJ/mol)

C=C(C)/C=C\OC(C)=O: 7.2
C=C(C)/C=C/OC(C)=O: 0.0

### C2H5NO3Si (±1.4 kJ/mol)

O=C[SiH2]C[N+](=O)[O-]: 90.5
O=C(C[SiH3])[N+](=O)[O-]: 53.8
O=CC[SiH2][N+](=O)[O-]: 0.0

### C10H21N (±0.9 kJ/mol)

CC(C)[C@H]1CC[C@@H](N(C)C)C1: 0.7
CC(C)[C@H]1CC[C@H](N(C)C)C1: 0.0

### C7H10O2 (±0.8 kJ/mol)

C=C(C)[C@H]1O[C@H]1C(C)=O: 6.7
C=C(C)[C@H]1O[C@@H]1C(C)=O: 0.0

### C11H9FO (±1 kJ/mol)

C=C/C=C(\C=O)c1ccc(F)cc1: 11.2
C=C/C=C(/C=O)c1ccc(F)cc1: 0.0

### C6H10O2 (±0.8 kJ/mol)

CC/C=C\[C@H](O)C=O: 6.7
CC/C=C/[C@H](O)C=O: 0.0